## Calculated enthalpies of isomers (gas phase, 298.15 K)

### C9H11N3S (±0.02 eV)

| isomer | enthalpy above the lowest of these (eV) |
| --- | --- |
| CSc1nc2ccc(CN)cc2[nH]1 | 0.000 |
| CN(C)c1nc2ccc(S)cc2[nH]1 | 0.156 |
| C=CNC(=S)Nc1ccc(N)cc1 | 0.482 |
| C=C(C)NC(=S)Nc1ccncc1 | 0.777 |
| CSC[C@](N)(C#N)c1ccncc1 | 0.876 |

### C10H14ClFN4O2 (±0.012 eV)

| isomer | enthalpy above the lowest of these (eV) |
| --- | --- |
| COCC(=O)[C@H]1C[C@@H]([C@H](Cl)c2cn[nH]n2)N[C@H]1F | 0.000 |
| COCC(=O)[C@H]1C[C@H]([C@@H](Cl)c2cn[nH]n2)N[C@@H]1F | 0.003 |
| COCC(=O)[C@H]1C[C@H]([C@@H](Cl)c2cn[nH]n2)N[C@H]1F | 0.019 |
| COCC(=O)[C@H]1C[C@H]([C@H](Cl)c2cn[nH]n2)N[C@H]1F | 0.070 |

### C5H7ClO2 (±0.008 eV)

| isomer | enthalpy above the lowest of these (eV) |
| --- | --- |
| COC(=O)C/C=C\Cl | 0.000 |
| COC(=O)C/C=C/Cl | 0.053 |

### C10H15BN2O2 (±0.03 eV)

| isomer | enthalpy above the lowest of these (eV) |
| --- | --- |
| CN(/C=C/c1ccc(N)cc1)CB(O)O | 0.000 |
| OB(O)C1(Cc2ccnnc2)CCCC1 | 0.586 |